**Bonds broken and formed (calculated, isolated molecules, 298.15 K, bond dissociation enthalpies in kJ/mol, ±3 kJ/mol)**

CCCP + CCl -> CCCPC + Cl: ΔH -43.9 kJ/mol
  broken: P-H in CCCP 342.1, C-Cl in CCl 349.7
  formed: P-C in CCCPC 304.6, H-Cl in Cl 431.1

CC(C)(C)c1cscc1-c1ccccc1 + ClCl -> CC(C)(Cl)c1cscc1-c1ccccc1 + CCl: ΔH -95.8 kJ/mol
  broken: C-C in CC(C)(C)c1cscc1-c1ccccc1 318.2, Cl-Cl in ClCl 242.0
  formed: C-Cl in CC(C)(Cl)c1cscc1-c1ccccc1 306.3, C-Cl in CCl 349.7

NCCNC(=O)c1cccc(C(N)=O)c1 + C -> CC(=O)NCCN + NC(=O)c1ccccc1: ΔH 20.0 kJ/mol
  broken: C-C in NCCNC(=O)c1cccc(C(N)=O)c1 422.7, C-H in C 438.0
  formed: C-C in CC(=O)NCCN 368.5, C-H in NC(=O)c1ccccc1 472.2

FC(F)C1CCCC1 + CCl -> C + FC(F)C1(Cl)CCCC1: ΔH -26.4 kJ/mol
  broken: H-C in FC(F)C1CCCC1 404.5, C-Cl in CCl 349.7
  formed: H-C in C 438.0, C-Cl in FC(F)C1(Cl)CCCC1 342.6

Oc1cc2cccc(C(F)(F)F)c2[nH]1 + O -> OO + FC(F)(F)c1cccc2cc[nH]c12: ΔH 279.3 kJ/mol
  broken: O-C in Oc1cc2cccc(C(F)(F)F)c2[nH]1 490.0, O-H in O 496.4
  formed: O-O in OO 209.5, C-H in FC(F)(F)c1cccc2cc[nH]c12 497.6